Isomers, calculated (isolated molecules, 298.15 K)

**C7H16N2O4S (±0.6 kcal/mol)**

isomer	relative enthalpy (kcal/mol)
CN([C@H]1CCOC1)[C@H](NO)S(C)(=O)=O	71.4
CN1C[C@](C)(N[C@H](O)S(C)(=O)=O)CO1	58.5
CC[C@H]1CN(CO)CO[C@@H]1S(N)(=O)=O	22.7
NS(=O)(=O)[C@H]1C[C@H](CO)N[C@@H]1CCO	11.3
CCO[C@H]1NC[C@@H](S(N)(=O)=O)C[C@H]1O	10.3
CS(=O)(=O)C[C@H](CO)C(=O)NCCN	0.0

**C11H23NO (±0.2 kcal/mol)**

isomer	relative enthalpy (kcal/mol)
CC(C)[C@H]1CCC[C@H](N)[C@H](CO)C1	3.7
CC(C)[C@H]1CCC[C@@H](N)[C@@H](CO)C1	1.2
CC(C)[C@H]1CCC[C@@H](N)[C@H](CO)C1	0.3
CC(C)[C@H]1CCC[C@H](N)[C@@H](CO)C1	0.0